Calculated conformers of c1ccc(C[C@@H]2CCSC2)c(CC[C@@H]2CCCCO2)c1 (isolated molecules, atoms numbered as in the SMILES, hydrogens last, ±0.1 kcal/mol)

conformer: shape | energy above the lowest (kcal/mol)
- 1: C3-C4-C5-C6 -94°; C4-C5-C6-C7 -178°; C4-C11-C12-C13 84°; C11-C12-C13-C14 59°; C12-C13-C14-C15 179°; C13 on C14 equatorial | 0.00
- 2: C3-C4-C5-C6 68°; C4-C5-C6-C7 -179°; C4-C11-C12-C13 -75°; C11-C12-C13-C14 -60°; C12-C13-C14-C15 -66°; C13 on C14 equatorial | 2.04
- 3: C3-C4-C5-C6 -74°; C4-C5-C6-C7 -66°; C4-C11-C12-C13 82°; C11-C12-C13-C14 61°; C12-C13-C14-C15 178°; C13 on C14 axial | 3.10
- 4: C3-C4-C5-C6 -77°; C4-C5-C6-C7 -67°; C4-C11-C12-C13 84°; C11-C12-C13-C14 178°; C12-C13-C14-C15 -179°; C13 on C14 axial | 3.12
- 5: C3-C4-C5-C6 94°; C4-C5-C6-C7 -67°; C4-C11-C12-C13 -80°; C11-C12-C13-C14 -78°; C12-C13-C14-C15 -170°; C13 on C14 equatorial | 3.27